# Conformers, computed (isolated molecules, atoms numbered as in the SMILES, hydrogens last, from a machine-learned potential, ±0.004 eV)

## CP(C)[C@@H]1CSCC[C@H]2NCCC[C@@H]12

| conformer | shape | ΔE (eV) |
| --- | --- | --- |
| 1 | C1-P2-C4-C5 -128°; C8 on C9 equatorial; C4 on C14 axial | 0.000 |
| 2 | C1-P2-C4-C5 42° | 0.059 |
| 3 | C1-P2-C4-C5 39° | 0.140 |
| 4 | C1-P2-C4-C5 -58° | 0.174 |
| 5 | C1-P2-C4-C5 -61° | 0.217 |

## CP(C)[C@@H]1CSCC[C@H]2NCCC[C@H]12

| conformer | shape | ΔE (eV) |
| --- | --- | --- |
| 1 | C1-P2-C4-C5 -145°; C8 on C9 equatorial; C4 on C14 equatorial | 0.000 |
| 2 | C1-P2-C4-C5 -77°; C8 on C9 equatorial; C4 on C14 equatorial | 0.031 |
| 3 | C1-P2-C4-C5 33°; C8 on C9 equatorial; C4 on C14 equatorial | 0.058 |
| 4 | C1-P2-C4-C5 100°; C8 on C9 equatorial; C4 on C14 equatorial | 0.159 |
| 5 | C1-P2-C4-C5 -73° | 0.175 |

## CP(C)[C@@H]1CSCN[C@@H](F)C1

| conformer | shape | ΔE (eV) |
| --- | --- | --- |
| 1 | C1-P2-C4-C5 -174° | 0.000 |
| 2 | C1-P2-C4-C5 73° | 0.002 |
| 3 | C1-P2-C4-C5 -58° | 0.040 |
| 4 | C1-P2-C4-C5 88° | 0.041 |
| 5 | C1-P2-C4-C5 -167° | 0.074 |